Conformers, computed (gas phase, atoms numbered as in the SMILES, hydrogens last, ±0.4 kJ/mol)

**C(=N\[C@@H]1CCCCCCS1)/c1cnnc2nccnc12**

| conformer | shape | ΔE (kJ/mol) |
| --- | --- | --- |
| 1 | C1-N2-C3-C4 140°; N2-C1-C11-C12 -6° | 0.0 |
| 2 | C1-N2-C3-C4 -116°; N2-C1-C11-C12 9° | 0.8 |
| 3 | C1-N2-C3-C4 -121°; N2-C1-C11-C12 11° | 0.8 |
| 4 | C1-N2-C3-C4 -133°; N2-C1-C11-C12 7° | 8.7 |

**C(=N\[C@@H]1CCCCCS1)/c1nc[nH]n1**

| conformer | shape | ΔE (kJ/mol) |
| --- | --- | --- |
| 1 | C1-N2-C3-C4 -122°; N2-C1-C10-N11 0° | 0.0 |
| 2 | C1-N2-C3-C4 -122°; N2-C1-C10-N11 0° | 3.6 |
| 3 | C1-N2-C3-C4 119°; N2-C1-C10-N11 -180° | 4.9 |
| 4 | C1-N2-C3-C4 -130°; N2-C1-C10-N11 0° | 8.6 |

**C(=N/[C@@H]1CCCCN1)/[C@H]1CCc2ncnnc2C1**

| conformer | shape | ΔE (kJ/mol) |
| --- | --- | --- |
| 1 | C1-N2-C3-C4 -166°; N2-C1-C9-C10 126°; N2 on C3 equatorial | 0.0 |
| 2 | C1-N2-C3-C4 -115°; N2-C1-C9-C10 77°; N2 on C3 equatorial | 5.3 |
| 3 | C1-N2-C3-C4 -158°; N2-C1-C9-C10 97°; N2 on C3 equatorial | 5.5 |
| 4 | C1-N2-C3-C4 -165°; N2-C1-C9-C10 126°; N2 on C3 equatorial | 7.5 |
| 5 | C1-N2-C3-C4 -156°; N2-C1-C9-C10 117°; N2 on C3 equatorial | 8.4 |

**C(=N/[C@@H]1CCCCN1)/c1cccs1**

| conformer | shape | ΔE (kJ/mol) |
| --- | --- | --- |
| 1 | C1-N2-C3-C4 -92°; N2-C1-C9-C10 18°; N2 on C3 axial | 0.0 |
| 2 | C1-N2-C3-C4 -89°; N2-C1-C9-C10 -176°; N2 on C3 equatorial | 1.8 |
| 3 | C1-N2-C3-C4 -150°; N2-C1-C9-C10 175°; N2 on C3 axial | 2.2 |
| 4 | C1-N2-C3-C4 -155°; N2-C1-C9-C10 -14°; N2 on C3 equatorial | 8.5 |

**C(=N\[C@@H]1CCCCN1)/c1cccs1**

| conformer | shape | ΔE (kJ/mol) |
| --- | --- | --- |
| 1 | C1-N2-C3-C4 106°; N2-C1-C9-C10 180°; N2 on C3 equatorial | 0.0 |
| 2 | C1-N2-C3-C4 -119°; N2-C1-C9-C10 179°; N2 on C3 equatorial | 2.9 |
| 3 | C1-N2-C3-C4 107°; N2-C1-C9-C10 0°; N2 on C3 equatorial | 6.5 |
| 4 | C1-N2-C3-C4 -165°; N2-C1-C9-C10 178°; N2 on C3 equatorial | 6.7 |
| 5 | C1-N2-C3-C4 -123°; N2-C1-C9-C10 179°; N2 on C3 axial | 8.5 |

**C(=N/[C@@H]1CCCCNC1)/[C@H]1CCC[C@@H]2OCC[C@H]3CCN[C@]32CC1**

| conformer | shape | ΔE (kJ/mol) |
| --- | --- | --- |
| 1 | C1-N2-C3-C4 -120°; N2-C1-C10-C11 155°; C13 on C14 axial; C19 on C18 equatorial; N21 on C22 axial; C23 on C22 equatorial | 0.0 |
| 2 | C1-N2-C3-C4 -108°; N2-C1-C10-C11 149°; C13 on C14 axial; C19 on C18 equatorial; N21 on C22 axial; C23 on C22 equatorial | 5.2 |
| 3 | C1-N2-C3-C4 -87°; N2-C1-C10-C11 133°; C13 on C14 axial; C19 on C18 equatorial; N21 on C22 axial; C23 on C22 equatorial | 6.9 |
| 4 | C1-N2-C3-C4 -117°; N2-C1-C10-C11 81°; C13 on C14 axial; C19 on C18 equatorial; N21 on C22 axial; C23 on C22 equatorial | 10.0 |
| 5 | C1-N2-C3-C4 69°; N2-C1-C10-C11 124° | 20.3 |